Conformers of C=C[C@H]1CC[C@@H]([N+](=O)[O-])C[C@@H]1c1ccccc1, calculated (isolated molecules, atoms numbered as in the SMILES, hydrogens last, ±0.1 kcal/mol)

conformer: shape | relative energy (kcal/mol)
- 1: C1-C2-C3-C4 119°; C5-C6-N7-O8 130°; C10-C11-C12-C13 -67°; C2 on C3 equatorial; N7 on C6 axial; C12 on C11 equatorial | 0.00
- 2: C1-C2-C3-C4 -3°; C5-C6-N7-O8 -35°; C10-C11-C12-C13 -65°; C2 on C3 equatorial; N7 on C6 axial; C12 on C11 equatorial | 0.27
- 3: C1-C2-C3-C4 -115°; C5-C6-N7-O8 139°; C10-C11-C12-C13 -87°; C2 on C3 equatorial; N7 on C6 axial; C12 on C11 equatorial | 1.12
- 4: C1-C2-C3-C4 128°; C5-C6-N7-O8 -112°; C10-C11-C12-C13 119° | 4.94